# Isomers of C10H11NO2, computed (gas phase, 298.15 K, ±2 kJ/mol)

isomer: ΔH relative to the lowest isomer listed (kJ/mol)
C[C@](O)(C#N)COc1ccccc1: 0
COc1ccc([C@H](O)CC#N)cc1: 2
COc1ccc(C[C@H](O)C#N)cc1: 13
COC[C@](O)(C#N)c1ccccc1: 27